Bonds broken and formed (computed, isolated molecules, 298.15 K, bond dissociation enthalpies in kJ/mol, ±2 kJ/mol)

CCc1cncc(C(F)(F)F)c1 + Cl -> CC(Cl)c1cncc(C(F)(F)F)c1 + [H][H]; broken C-H in CCc1cncc(C(F)(F)F)c1 367, Cl-H in Cl 431; formed C-Cl in CC(Cl)c1cncc(C(F)(F)F)c1 300, H-H in [H][H] 435; ΔH 798 - 735 = 63 kJ/mol